## Computed enthalpies of homolysis (gas phase, 298.15 K, machine-learned potential, ±0.03 eV)

### CC(C)(C)C=CC=CCc1ccccc1

bond	radicals formed	enthalpy of homolysis (eV)
C-C	methyl radical ([CH3]) + C[C](C)C=CC=CCc1ccccc1	2.952
C-H	CC(C)(C)C=CC=C[CH]c1ccccc1 + hydrogen atom ([H])	3.365
C-C	[CH2]C=CC=CC(C)(C)C + phenyl radical ([c]1ccccc1)	3.605
C-C	[CH]=CC=CC(C)(C)C + benzyl radical ([CH2]c1ccccc1)	3.893
C-C	tert-butyl radical (C[C](C)C) + [CH]=CC=CCc1ccccc1	4.297
C-H	CC(C)(C)C=[C]C=CCc1ccccc1 + hydrogen atom ([H])	4.397
C-H	[CH2]C(C)(C)C=CC=CCc1ccccc1 + hydrogen atom ([H])	4.450
C-H	CC(C)(C)C=C[C]=CCc1ccccc1 + hydrogen atom ([H])	4.470
C-H	CC(C)(C)C=CC=[C]Cc1ccccc1 + hydrogen atom ([H])	4.719
C-H	CC(C)(C)[C]=CC=CCc1ccccc1 + hydrogen atom ([H])	4.721
C-H	CC(C)(C)C=CC=CCc1c[c]ccc1 + hydrogen atom ([H])	4.877
C-H	CC(C)(C)C=CC=CCc1[c]cccc1 + hydrogen atom ([H])	4.883
C-H	CC(C)(C)C=CC=CCc1cc[c]cc1 + hydrogen atom ([H])	4.892
C-C	[CH]=CC(C)(C)C + [CH]=CCc1ccccc1	5.065

### CC(C)(C)C=CC=Cc1ccc(C#N)cc1

bond	radicals formed	enthalpy of homolysis (eV)
C-C	methyl radical ([CH3]) + C[C](C)C=CC=Cc1ccc(C#N)cc1	2.822
C-H	CC(C)(C)C=[C]C=Cc1ccc(C#N)cc1 + hydrogen atom ([H])	4.173
C-C	tert-butyl radical (C[C](C)C) + [CH]=CC=Cc1ccc(C#N)cc1	4.311
C-H	[CH2]C(C)(C)C=CC=Cc1ccc(C#N)cc1 + hydrogen atom ([H])	4.432
C-H	CC(C)(C)C=C[C]=Cc1ccc(C#N)cc1 + hydrogen atom ([H])	4.461
C-H	CC(C)(C)C=CC=[C]c1ccc(C#N)cc1 + hydrogen atom ([H])	4.532
C-H	CC(C)(C)[C]=CC=Cc1ccc(C#N)cc1 + hydrogen atom ([H])	4.717
C-H	CC(C)(C)C=CC=Cc1[c]cc(C#N)cc1 + hydrogen atom ([H])	4.922
C-H	CC(C)(C)C=CC=Cc1c[c]c(C#N)cc1 + hydrogen atom ([H])	4.953
C-C	[CH]=CC(C)(C)C + [CH]=Cc1ccc(C#N)cc1	5.094
C-C	[CH]=CC=CC(C)(C)C + N#Cc1cc[c]cc1	5.163
C-C	CC(C)(C)C=CC=Cc1cc[c]cc1 + [C]#N	5.835